# Calculated bond lengths and angles (isolated molecules, atoms numbered as in the SMILES, hydrogens last)

## C=Cc1ncc(/N=N/C#Cn2cnc([C@@H](O)C(C)=O)n2)nc1C

bond: length (Å)
- C1=C2: 1.337
- C2-C3: 1.467
- C3:N4: 1.337
- N4:C5: 1.328
- C5:C6: 1.390
- C6-N7: 1.415
- N7=N8: 1.263
- N8-C9: 1.342
- C9#C10: 1.208
- C10-N11: 1.343
- N11:C12: 1.364
- C12:N13: 1.304
- N13:C14: 1.373
- C14-C15: 1.496
- C15-O16: 1.395
- C15-C17: 1.530
- C17-C18: 1.498
- C17=O19: 1.210
- C14:N20: 1.314
- C6:N21: 1.331
- N21:C22: 1.327
- C22-C23: 1.499
- C22:C3: 1.418
- N20:N11: 1.370

angle: value (degrees)
- C1-C2-C3: 123.3
- C2-C3-N4: 117.9
- C2-C3-C22: 121.1
- N4-C3-C22: 121.1
- C3-N4-C5: 117.3
- N4-C5-C6: 121.4
- C5-C6-N7: 115.5
- C5-C6-N21: 122.3
- N7-C6-N21: 122.2
- C6-N7-N8: 113.5
- N7-N8-C9: 114.9
- N8-C9-C10: 170.8
- C9-C10-N11: 179.6
- C10-N11-C12: 127.9

## C=Cc1ncc(/N=N\C#Cn2cnc([C@@H](O)C(C)=O)n2)nc1C

bond: length (Å)
- C1=C2: 1.337
- C2-C3: 1.466
- C3:N4: 1.341
- N4:C5: 1.324
- C5:C6: 1.394
- C6-N7: 1.415
- N7=N8: 1.260
- N8-C9: 1.339
- C9#C10: 1.221
- C10-N11: 1.341
- N11:C12: 1.366
- C12:N13: 1.303
- N13:C14: 1.375
- C14-C15: 1.495
- C15-O16: 1.396
- C15-C17: 1.529
- C17-C18: 1.498
- C17=O19: 1.210
- C14:N20: 1.313
- C6:N21: 1.327
- N21:C22: 1.332
- C22-C23: 1.500
- C22:C3: 1.412
- N20:N11: 1.370

angle: value (degrees)
- C1-C2-C3: 123.2
- C2-C3-N4: 117.8
- C2-C3-C22: 121.2
- N4-C3-C22: 121.0
- C3-N4-C5: 117.5
- N4-C5-C6: 121.2
- C5-C6-N7: 116.0
- C5-C6-N21: 122.0
- N7-C6-N21: 121.9
- C6-N7-N8: 120.4
- N7-N8-C9: 125.9
- N8-C9-C10: 158.6
- C9-C10-N11: 160.6
- C10-N11-C12: 127.9

## C=Cc1ncc(NC(=O)c2ccoc2)nn1

bond: length (Å)
- C1=C2: 1.335
- C2-C3: 1.464
- C3:N4: 1.348
- N4:C5: 1.314
- C5:C6: 1.409
- C6-N7: 1.388
- N7-C8: 1.373
- C8=O9: 1.217
- C8-C10: 1.473
- C10:C11: 1.438
- C11:C12: 1.352
- C12:O13: 1.362
- O13:C14: 1.348
- C6:N15: 1.326
- N15:N16: 1.327
- N16:C3: 1.333
- C14:C10: 1.360

angle: value (degrees)
- C1-C2-C3: 123.3
- C2-C3-N4: 119.1
- C2-C3-N16: 115.9
- N4-C3-N16: 125.0
- C3-N4-C5: 116.7
- N4-C5-C6: 119.3
- C5-C6-N7: 125.5
- C5-C6-N15: 121.3
- N7-C6-N15: 113.3
- C6-N7-C8: 127.6
- N7-C8-O9: 123.2
- N7-C8-C10: 114.4
- O9-C8-C10: 122.5
- C8-C10-C11: 131.4